## Conformers, computed (gas phase, atoms numbered as in the SMILES, hydrogens last, ±0.004 eV)

### C[Si](C)(CC(=O)O)[C@H]1CCC[C@H](OC(F)(F)F)S1

conformer,shape,energy above the lowest (eV)
1,C1-Si2-C4-C5 74°; Si2-C4-C5-O6 103°; C4-C5-O7-H27 176°; C1-Si2-C8-C9 -167°; C11-C12-O13-C14 137°; Si2 on C8 equatorial; O13 on C12 axial,0.000
2,C1-Si2-C4-C5 -49°; Si2-C4-C5-O6 -77°; C4-C5-O7-H27 -178°; C1-Si2-C8-C9 67°; C11-C12-O13-C14 138°; Si2 on C8 equatorial; O13 on C12 axial,0.005
3,C1-Si2-C4-C5 -46°; Si2-C4-C5-O6 -78°; C4-C5-O7-H27 -177°; C1-Si2-C8-C9 -48°; C11-C12-O13-C14 137°; Si2 on C8 equatorial; O13 on C12 axial,0.020
4,C1-Si2-C4-C5 -62°; Si2-C4-C5-O6 1°; C4-C5-O7-H27 -180°; C1-Si2-C8-C9 178°; C11-C12-O13-C14 137°; Si2 on C8 equatorial; O13 on C12 axial,0.076
5,C1-Si2-C4-C5 -53°; Si2-C4-C5-O6 -81°; C4-C5-O7-H27 -177°; C1-Si2-C8-C9 -63°; C11-C12-O13-C14 144°,0.173

### C[Si](C)(CC(=O)O)[C@H]1CCC[C@@H](OC(F)(F)F)S1

conformer,shape,energy above the lowest (eV)
1,C1-Si2-C4-C5 163°; Si2-C4-C5-O6 -97°; C4-C5-O7-H27 -179°; C1-Si2-C8-C9 -71°; C11-C12-O13-C14 -130°; Si2 on C8 equatorial; O13 on C12 equatorial,0.000
2,C1-Si2-C4-C5 -26°; Si2-C4-C5-O6 -85°; C4-C5-O7-H27 -177°; C1-Si2-C8-C9 59°; C11-C12-O13-C14 -126°; Si2 on C8 equatorial; O13 on C12 equatorial,0.002
3,C1-Si2-C4-C5 52°; Si2-C4-C5-O6 -90°; C4-C5-O7-H27 -178°; C1-Si2-C8-C9 53°; C11-C12-O13-C14 -124°; Si2 on C8 equatorial; O13 on C12 equatorial,0.012
4,C1-Si2-C4-C5 44°; Si2-C4-C5-O6 77°; C4-C5-O7-H27 178°; C1-Si2-C8-C9 47°; C11-C12-O13-C14 -131°; Si2 on C8 equatorial; O13 on C12 equatorial,0.012
5,C1-Si2-C4-C5 61°; Si2-C4-C5-O6 6°; C4-C5-O7-H27 -180°; C1-Si2-C8-C9 -60°; C11-C12-O13-C14 -130°; Si2 on C8 equatorial; O13 on C12 equatorial,0.072